## Computed enthalpies of isomers (isolated molecules, 298.15 K)

### C13H15N5O2 (±4 kJ/mol)

| isomer | enthalpy above the lowest of these (kJ/mol) |
| --- | --- |
| O=C(Nc1nccc2nccnc12)[C@H](O)N1CCCC1 | 0.0 |
| Cc1cc(CN)c(OCC(=O)Nc2cnccn2)cn1 | 16.5 |
| CC(C)(C)O/N=C(\Oc1ccnnc1)c1cnccn1 | 326.4 |

### C5H13NO3SSi (±2 kJ/mol)

| isomer | enthalpy above the lowest of these (kJ/mol) |
| --- | --- |
| C[S@](=O)N(C(=O)O)[Si](C)(C)C | 0.0 |
| CN(CS(C)(=O)=O)C(=O)C[SiH3] | 222.0 |
| CN(C[SiH3])C(=O)CS(C)(=O)=O | 241.8 |
| CO/C(C[SiH3])=N/CS(C)(=O)=O | 289.4 |

### C15H16N4O2 (±1.3 kJ/mol)

| isomer | enthalpy above the lowest of these (kJ/mol) |
| --- | --- |
| O=C(c1ncnc2cncnc12)[C@H]1COC[C@H]2CCC[C@H]21 | 0.0 |
| O=C(c1ncnc2cncnc12)[C@H]1COC[C@@H]2CCC[C@@H]21 | 1.2 |
| O=C(c1ncnc2cncnc12)[C@H]1COC[C@H]2CCC[C@@H]21 | 1.9 |
| O=C(c1ncnc2cncnc12)[C@H]1COC[C@@H]2CCC[C@H]21 | 6.8 |